**Geometry, calculated (isolated molecules, Å, at the energy minimum)**

**ON[C@H]1CNC[C@@H]1Nc1ccncc1, C9H14N4O**

Rotational constants (GHz): 1.229, 0.450, 0.365

28
ON[C@H]1CNC[C@@H]1Nc1ccncc1 C9H14N4O
O -0.552 1.722 -2.253
H -0.125 -2.871 1.819
H -0.311 1.567 -3.168
H 2.412 2.049 2.134
C 0.929 1.007 -0.579
H 0.321 2.959 1.235
H 3.016 0.678 0.035
C -0.673 -2.694 0.903
N 1.808 1.451 1.589
H -0.053 1.808 2.537
H 2.558 2.367 -0.199
C -2.074 -2.384 -1.382
C 0.423 1.916 1.565
H -2.636 -2.281 -2.302
N -1.932 -3.630 -0.925
C -0.835 -1.391 0.414
H 0.421 -0.550 1.754
H -1.109 -4.760 0.585
H -1.121 1.334 0.127
N 0.720 1.990 -1.638
C 2.213 1.396 0.179
N -0.327 -0.322 1.117
H 1.003 0.031 -1.055
C -1.231 -3.752 0.210
C -1.558 -1.247 -0.775
H 0.584 2.901 -1.209
C -0.166 0.986 0.516
H -1.705 -0.280 -1.233

**ON[C@H]1CNCN1, C3H9N3O**

Rotational constants (GHz): 5.692, 1.978, 1.657

16
ON[C@H]1CNCN1 C3H9N3O
H -0.411 -0.421 1.920
H 1.440 -1.128 -0.191
H -1.507 -1.281 0.159
H -0.541 2.170 -1.177
C -0.745 -1.019 -0.577
H -0.748 0.135 -2.251
H -1.261 1.461 0.274
H 1.395 0.992 -0.806
H -0.602 -1.875 -1.229
N 0.413 -0.904 1.569
H 1.593 0.554 1.887
N -1.183 0.156 -1.337
C -0.614 1.264 -0.581
O 1.516 -0.337 2.265
C 0.553 -0.605 0.161
N 0.702 0.839 -0.086

**ON[C@H]1CNCOC1, C4H10N2O2**

Rotational constants (GHz): 4.274, 1.427, 1.142

18
ON[C@H]1CNCOC1 C4H10N2O2
O 1.582 0.092 -1.064
H -3.202 -1.163 -1.284
C -0.725 0.054 -0.300
H 2.859 1.255 -0.031
N 0.918 1.518 0.666
O -2.288 -1.438 -1.199
H 1.244 2.024 1.478
H 0.686 -1.564 -0.213
C 0.443 -0.731 -0.891
H -1.043 0.816 -1.011
C -0.271 0.737 0.981
H -0.073 -0.035 1.744
H -1.565 -1.547 0.598
H -1.056 1.390 1.356
C 1.969 0.662 0.158
H 0.191 -1.138 -1.865
H 2.210 -0.155 0.862
N -1.879 -0.777 0.014

**ON[C@H]1CNc2cc(C(F)F)ccc2C1, C10H12F2N2O**

Rotational constants (GHz): 1.333, 0.305, 0.281

27
ON[C@H]1CNc2cc(C(F)F)ccc2C1 C10H12F2N2O
C -1.288 0.014 1.368
O 1.223 -1.351 -3.239
F -2.688 -0.992 3.484
H 2.284 -0.260 -1.375
H 1.267 -1.293 3.171
C -0.599 0.356 0.199
C -1.351 -0.881 3.702
H 2.485 -0.686 1.107
C -0.555 1.576 -1.915
H 1.087 -1.527 -4.172
C 1.424 -0.483 1.187
H -2.191 1.267 -0.657
N -1.301 0.862 -0.893
C 1.548 0.505 -1.132
H 2.101 1.429 -0.941
H -0.388 -1.011 -2.196
H -1.213 1.742 -2.765
C 0.749 -0.823 2.348
H -2.353 0.191 1.431
H -0.184 2.544 -1.560
C 0.779 0.115 0.106
C 0.634 0.726 -2.335
H -1.211 -0.127 4.476
C -0.620 -0.569 2.431
N 0.105 -0.502 -2.923
H 1.183 1.243 -3.122
F -0.928 -2.067 4.217

**ON[C@H]1CNc2nnccc21, C6H8N4O**

Rotational constants (GHz): 2.477, 0.834, 0.678

19
ON[C@H]1CNc2nnccc21 C6H8N4O
C -1.090 -1.298 -0.595
H -1.188 -1.747 -1.579
H 0.802 0.053 -1.899
N 0.078 -1.813 0.125
H 0.199 2.547 0.928
H 1.763 2.102 2.860
C 0.550 -0.808 0.942
C 0.064 0.439 0.512
H 0.052 -2.743 0.508
C -0.809 0.218 -0.693
N 1.365 -1.005 1.961
O -0.779 0.183 -3.028
C 0.499 1.541 1.186
N -0.042 0.620 -1.873
N 1.779 0.086 2.631
H -0.877 0.995 -3.529
H -1.727 0.800 -0.687
H -2.012 -1.462 -0.031
C 1.373 1.291 2.261

**ONC1COC1, C3H7NO2**

Rotational constants (GHz): 8.363, 2.565, 2.243

13
ONC1COC1 C3H7NO2
O 0.014 1.512 -1.664
H -0.013 2.471 -1.643
H 0.130 -0.688 2.260
N -0.611 1.154 -0.418
C -0.415 -0.559 1.324
H -1.447 -0.276 1.532
O -0.324 -1.730 0.487
H 1.169 0.875 0.611
H -1.401 0.584 -0.709
C 0.615 -1.060 -0.389
H 0.338 -1.145 -1.438
C 0.317 0.289 0.281
H 1.630 -1.427 -0.234